Calculated forces (eV/Å, ±0.009) and positions (Å), a distorted molecule. Atoms in the order of the SMILES, hydrogens last

**CC(C)CC=C=CC(C)(C)C**

Energy above the relaxed shape: 0.497 eV

31
forces, positions
C -0.744 -1.398 -0.120 -0.260 -4.187 0.608
C 1.057 2.911 0.191 0.321 -3.025 -0.087
C -3.587 -1.230 0.782 1.206 -2.164 0.904
C 0.926 -0.350 1.220 -0.773 -2.111 -0.740
C -0.287 -1.307 0.808 -0.218 -0.959 -1.532
C -0.621 3.853 0.415 -0.544 0.253 -1.254
C 0.382 -1.841 -0.435 -0.868 1.541 -1.009
C 0.143 0.353 -0.146 -0.154 2.490 -0.076
C -0.438 1.035 -0.397 -1.140 2.921 1.010
C 0.891 -2.468 -0.226 0.326 3.745 -0.871
C 0.007 0.225 1.191 1.044 1.817 0.553
H 0.039 0.121 0.075 -0.943 -3.897 1.406
H -0.034 0.101 0.014 0.505 -4.841 1.033
H 0.173 0.135 0.304 -0.847 -4.798 -0.102
H 0.030 -0.398 -0.306 1.006 -3.315 -0.875
H 1.326 -1.109 0.664 1.922 -2.770 1.358
H 0.600 -0.150 -0.891 0.544 -1.804 1.747
H 0.846 1.755 -1.069 1.667 -1.359 0.456
H 0.177 -0.120 -0.494 -1.431 -1.744 0.071
H -0.777 -0.493 -0.557 -1.323 -2.745 -1.395
H 0.444 -0.119 -0.647 0.475 -1.180 -2.308
H -0.056 -0.071 -0.123 -1.745 1.950 -1.500
H -0.319 -0.591 0.278 -1.463 2.077 1.582
H 0.618 -0.458 0.275 -2.036 3.425 0.570
H 0.138 -0.053 -0.236 -0.703 3.631 1.722
H -0.486 0.435 0.572 1.064 3.402 -1.637
H -1.105 0.774 -0.679 -0.488 4.184 -1.365
H 0.422 0.684 0.506 0.783 4.430 -0.200
H -0.129 -0.144 -0.195 1.549 2.514 1.239
H -0.129 0.113 -0.099 0.771 0.936 1.142
H 0.493 -0.194 -0.677 1.760 1.499 -0.170